Acidities of Oc1cc(F)ccn1, calculated (gas phase, 298.15 K, machine-learned potential, ±0.5 kcal/mol):

{"ion_formed": "[O-]c1cc(F)ccn1", "atom": "O", "deprotonation_enthalpy_kcal_per_mol": 342.9}